Bond dissociation enthalpy by substituent, calculated (gas phase, 298.15 K, ±0.5 kcal/mol)

substituent: molecule; product; bond dissociation enthalpy (kcal/mol)
hydroxymethyl: CC(CCO)CCO; CC([CH]CO)CCO + [H]; 97.4
carboxy: CC(CCO)CC(=O)O; CC([CH]CO)CC(=O)O + [H]; 97.5
methyl: CCC(C)CCO; CCC(C)[CH]CO + [H]; 98.5
methoxy: COCC(C)CCO; COCC(C)[CH]CO + [H]; 98.5
cyclopropyl: CC(CCO)CC1CC1; CC([CH]CO)CC1CC1 + [H]; 98.6
aminomethyl: CC(CCN)CCO; CC([CH]CO)CCN + [H]; 98.6
fluoro: CC(CF)CCO; CC([CH]CO)CF + [H]; 98.7
acetyl: CC(=O)CC(C)CCO; CC(=O)CC(C)[CH]CO + [H]; 99.2
ethyl: CCCC(C)CCO; CCCC(C)[CH]CO + [H]; 99.3
H: CC(C)CCO; CC(C)[CH]CO + [H]; 99.3
carbamoyl: CC(CCO)CC(N)=O; CC([CH]CO)CC(N)=O + [H]; 99.4
mercapto: CC(CS)CCO; CC([CH]CO)CS + [H]; 99.5
bromo: CC(CBr)CCO; CC([CH]CO)CBr + [H]; 99.5
vinyl: C=CCC(C)CCO; C=CCC(C)[CH]CO + [H]; 99.5
methylthio: CSCC(C)CCO; CSCC(C)[CH]CO + [H]; 99.7
cyano: CC(CC#N)CCO; CC([CH]CO)CC#N + [H]; 99.9
trifluoromethyl: CC(CCO)CC(F)(F)F; CC([CH]CO)CC(F)(F)F + [H]; 99.9
chloro: CC(CCl)CCO; CC([CH]CO)CCl + [H]; 100.3
methoxycarbonyl: COC(=O)CC(C)CCO; COC(=O)CC(C)[CH]CO + [H]; 100.4
dimethylamino: CC(CCO)CN(C)C; CC([CH]CO)CN(C)C + [H]; 101.6